**Bond lengths and angles (calculated, gas phase, atoms numbered as in the SMILES, hydrogens last)**

**Fc1ccc(C[SiH2]C2CC2)cc1**

bond,length (Å)
F1-C2,1.346
C2:C3,1.382
C3:C4,1.391
C4:C5,1.396
C5-C6,1.502
C6-Si7,1.882
Si7-C8,1.845
C8-C9,1.517
C9-C10,1.493
C5:C11,1.396
C11:C12,1.390
C12:C2,1.382
C10-C8,1.516

angle,value (degrees)
F1-C2-C3,119.0
F1-C2-C12,119.0
C3-C2-C12,122.0
C2-C3-C4,118.5
C3-C4-C5,121.4
C4-C5-C6,120.9
C4-C5-C11,118.2
C6-C5-C11,120.9
C5-C6-Si7,111.5
C6-Si7-C8,111.6
Si7-C8-C9,119.6
Si7-C8-C10,118.9
C9-C8-C10,58.9
C8-C9-C10,60.5

**O=C(OCCl)c1cccc(B(O)O)c1**

bond,length (Å)
O1=C2,1.202
C2-O3,1.362
O3-C4,1.403
C4-Cl5,1.777
C2-C6,1.481
C6:C7,1.394
C7:C8,1.390
C8:C9,1.389
C9:C10,1.402
C10-B11,1.567
B11-O12,1.364
B11-O13,1.360
C10:C14,1.394
C14:C6,1.393

angle,value (degrees)
O1-C2-O3,122.9
O1-C2-C6,125.1
O3-C2-C6,112.0
C2-O3-C4,115.2
O3-C4-Cl5,111.2
C2-C6-C7,122.4
C2-C6-C14,117.6
C7-C6-C14,120.0
C6-C7-C8,119.4
C7-C8-C9,120.1
C8-C9-C10,121.3
C9-C10-B11,120.0
C9-C10-C14,117.8
B11-C10-C14,122.3

**C[C@@H](COC(=O)c1cc[nH]c1)c1ccncc1**

bond,length (Å)
C1-C2,1.525
C2-C3,1.526
C3-O4,1.430
O4-C5,1.352
C5=O6,1.209
C5-C7,1.459
C7:C8,1.424
C8:C9,1.368
C9:N10,1.376
N10:C11,1.359
C2-C12,1.508
C12:C13,1.393
C13:C14,1.389
C14:N15,1.336
N15:C16,1.335
C16:C17,1.389
C11:C7,1.379
C17:C12,1.392

angle,value (degrees)
C1-C2-C3,109.1
C1-C2-C12,113.6
C3-C2-C12,110.1
C2-C3-O4,111.7
C3-O4-C5,115.4
O4-C5-O6,123.4
O4-C5-C7,111.6
O6-C5-C7,125.0
C5-C7-C8,125.6
C5-C7-C11,126.6
C8-C7-C11,107.7
C7-C8-C9,106.9
C8-C9-N10,107.9
C9-N10-C11,110.1

**O=C1C=CC(=O)C([C@@H]2CO2)=C1**

bond,length (Å)
O1=C2,1.219
C2-C3,1.480
C3=C4,1.339
C4-C5,1.477
C5=O6,1.220
C5-C7,1.486
C7-C8,1.481
C8-C9,1.467
C9-O10,1.428
C7=C11,1.343
C11-C2,1.475
O10-C8,1.423

angle,value (degrees)
O1-C2-C3,120.8
O1-C2-C11,121.4
C3-C2-C11,117.8
C2-C3-C4,121.1
C3-C4-C5,121.2
C4-C5-O6,121.2
C4-C5-C7,117.9
O6-C5-C7,120.9
C5-C7-C8,116.7
C5-C7-C11,120.5
C8-C7-C11,122.8
C7-C8-C9,120.4
C7-C8-O10,115.7
C9-C8-O10,59.2

**O=S(=O)(c1ncn[nH]1)[C@@H]1CCC[C@H]2NCC[C@@]23CCCC[C@@H]13**

bond,length (Å)
O1=S2,1.428
S2=O3,1.439
S2-C4,1.767
C4:N5,1.317
N5:C6,1.359
C6:N7,1.325
N7:N8,1.343
S2-C9,1.795
C9-C10,1.537
C10-C11,1.527
C11-C12,1.521
C12-C13,1.517
C13-N14,1.470
N14-C15,1.472
C15-C16,1.532
C16-C17,1.543
C17-C18,1.537
C18-C19,1.527
C19-C20,1.523
C20-C21,1.524
C21-C22,1.537
N8:C4,1.341
C22-C9,1.555
C17-C13,1.548
C22-C17,1.543

angle,value (degrees)
O1-S2-O3,120.1
O1-S2-C4,108.6
O1-S2-C9,108.8
O3-S2-C4,103.4
O3-S2-C9,111.8
C4-S2-C9,102.5
S2-C4-N5,128.5
S2-C4-N8,120.7
N5-C4-N8,110.7
C4-N5-C6,102.0
N5-C6-N7,115.2
C6-N7-N8,102.1
N7-N8-C4,110.0
S2-C9-C10,107.3

**NC[C@@H](O[C@@H]1[C@H]2CCCS[C@H]2OC[C@H]1[N+](=O)[O-])c1csnn1**

bond,length (Å)
N1-C2,1.460
C2-C3,1.517
C3-O4,1.429
O4-C5,1.429
C5-C6,1.532
C6-C7,1.528
C7-C8,1.524
C8-C9,1.519
C9-S10,1.809
S10-C11,1.791
C11-O12,1.422
O12-C13,1.412
C13-C14,1.515
C14-N15,1.514
N15=O16,1.222
N15-O17,1.218
C3-C18,1.504
C18:C19,1.373
C19:S20,1.681
S20:N21,1.682
N21:N22,1.287
C14-C5,1.532
N22:C18,1.369
C11-C6,1.527

angle,value (degrees)
N1-C2-C3,110.9
C2-C3-O4,105.9
C2-C3-C18,114.7
O4-C3-C18,111.8
C3-O4-C5,114.4
O4-C5-C6,110.5
O4-C5-C14,104.3
C6-C5-C14,112.1
C5-C6-C7,112.1
C5-C6-C11,108.8
C7-C6-C11,113.0
C6-C7-C8,112.0
C7-C8-C9,111.5
C8-C9-S10,112.4